**Geometry, calculated (gas phase, Å, at the energy minimum)**

**CCn1ccc([C@@](C)(c2ccccc2)S(C)(=O)=O)c1, C15H19NO2S**

Rotational constants (GHz): 0.515, 0.277, 0.225

38
CCn1ccc([C@@](C)(c2ccccc2)S(C)(=O)=O)c1
C -3.2260 -0.4560 -0.4851
H -1.7011 -2.0446 -2.1119
C -4.2660 -0.2867 1.6845
C 0.8630 0.5880 -2.7959
C -4.3665 -0.3416 0.2987
O -0.8022 1.9326 -1.3216
C -1.9573 -0.4972 0.1045
C 3.1250 1.2496 1.8575
H 0.8025 1.3229 -3.5961
C -1.8668 -0.4469 1.4943
H 1.6417 0.8429 -2.0859
H 4.4805 2.8693 1.4269
H 1.5735 -2.5436 -0.2699
C -0.7103 -0.6726 -0.7649
H -5.1551 -0.2012 2.2929
C 0.5865 -0.5449 -0.0151
S -0.7252 0.6762 -2.0137
C 1.0457 0.5743 0.6524
H 2.5073 1.8193 2.5507
C 3.8375 2.1761 0.8866
H 0.5911 1.5425 0.7730
H -5.3358 -0.2959 -0.1775
C -3.0127 -0.3473 2.2781
H 4.4511 1.6020 0.1942
H -0.8992 -0.4937 1.9705
H 3.5581 -1.4048 1.1745
H -0.8248 -2.8123 -0.7805
C 2.6207 -0.9884 0.8492
H -3.3217 -0.4918 -1.5601
H 0.0625 -2.1606 -2.1628
H 3.1166 2.7536 0.3100
C -0.7970 -2.0060 -1.5119
H 1.0128 -0.4033 -3.2131
O -1.7018 0.3697 -3.0246
N 2.2731 0.2925 1.1762
H -2.9195 -0.3159 3.3548
C 1.5969 -1.5383 0.1130
H 3.8427 0.6820 2.4477

**C=CO[C@@H](/C=C/CC(C)=O)c1ccc(F)cc1, C14H15FO2**

Rotational constants (GHz): 0.602, 0.248, 0.198

32
C=CO[C@@H](/C=C/CC(C)=O)c1ccc(F)cc1
H 0.8520 5.1576 -0.3300
C -0.9018 -0.8506 0.5625
O -0.0948 -1.2500 1.6579
H -0.8861 -4.4913 2.0020
H 1.6621 -0.9607 -0.2867
H -1.5430 -3.4048 0.6573
H -2.3218 -1.9285 -1.5009
H -1.9223 -1.2198 0.7188
C 1.1460 3.5387 1.0173
H 2.5244 -1.8079 -2.4731
C -0.2178 1.4460 1.3235
C 0.9818 -1.3560 -1.0288
C -0.7906 -2.3514 -2.9382
H 2.1871 5.3949 0.8138
C 1.1778 5.0123 0.7011
F 1.0373 -2.7616 -4.3498
C 1.4699 -1.8219 -2.2417
C -0.1903 -2.5425 2.0589
H -1.4558 -2.7431 -3.6928
C -0.2339 2.9340 1.2102
C -1.2600 -1.8909 -1.7111
H 0.4882 5.5629 1.3397
C -0.9193 0.6500 0.5211
C -0.9265 -3.5214 1.5334
O 2.1562 2.8796 1.1092
H -0.6431 3.3895 2.1190
H 0.4404 -2.7053 2.9208
H -1.5365 1.0697 -0.2667
H -0.8786 3.2649 0.3926
C -0.3836 -1.3957 -0.7527
H 0.4133 1.0137 2.0872
C 0.5696 -2.3102 -3.1739

**C=CO[C@@H](/C=C\CC(C)=O)c1ccc(F)cc1, C14H15FO2**

Rotational constants (GHz): 0.533, 0.327, 0.219

32
C=CO[C@@H](/C=C\CC(C)=O)c1ccc(F)cc1
C 1.7332 -2.3637 -0.3235
H -3.2755 -2.2509 -0.7035
H 2.4954 -2.8729 1.6160
C 2.2049 -0.9170 -0.3229
H 2.7402 3.5619 -1.3776
H -1.0066 -1.2751 -0.9550
C -4.0650 -0.4782 0.1942
C 2.4305 -3.3069 0.6187
C -0.1476 1.1706 -0.2150
C 0.8344 3.2982 -0.6105
O 0.8328 -2.7241 -1.0483
H 1.9044 -4.2552 0.6554
F -5.2921 -1.0109 0.3299
C -3.0641 -1.2442 -0.3754
H -2.3905 2.3785 0.7999
H 2.1778 -0.4459 1.8314
C -1.8004 -0.6849 -0.5150
H 3.4512 -3.4678 0.2685
C -2.5778 1.3642 0.4812
C -3.8491 0.8168 0.6246
H 0.6254 4.3565 -0.5491
H -4.6623 1.3800 1.0575
H 2.2565 1.7963 -1.1185
C 0.6994 0.6922 0.9311
C 2.0029 2.8417 -1.0618
C -1.5497 0.6189 -0.0893
C 1.6934 -0.1977 0.8943
H 0.2685 0.8613 -1.1765
H 0.4238 1.1276 1.8852
H 1.8510 -0.4615 -1.2448
O -0.2423 2.5930 -0.1856
H 3.2973 -0.9006 -0.3157

**O=C(CCl)CCC(=O)c1cccs1, C9H9ClO2S**

Rotational constants (GHz): 1.916, 0.245, 0.235

22
O=C(CCl)CCC(=O)c1cccs1
C -0.3584 -0.7920 -1.5803
H 0.2026 3.3560 1.3658
C -0.3428 -2.6799 -2.9290
H 0.7147 -1.0883 0.9959
H -1.0357 -1.2261 1.0896
H -1.1388 1.1511 1.9709
C -0.2318 0.5526 2.0254
H -0.2991 -3.7287 -3.1760
H -0.1865 -2.7746 -0.7277
H -0.2027 0.0972 3.0167
C -0.2156 -0.5198 0.9524
H -0.5246 -1.7915 -4.9324
C -0.4606 -1.6835 -3.8626
C -0.3270 0.1058 -0.4222
S -0.4992 -0.1312 -3.1600
Cl -0.0518 3.2062 3.7002
C -0.2840 -2.1653 -1.6131
C 0.8065 2.9261 2.1618
H 1.7757 3.4075 2.2170
O -0.3862 1.3153 -0.5613
O 2.0635 1.0158 1.5717
C 0.9816 1.4474 1.8971

**C=C/C=C(/C(=O)C1CC1)c1ccncc1, C13H13NO**

Rotational constants (GHz): 0.663, 0.522, 0.325

28
C=C/C=C(/C(=O)C1CC1)c1ccncc1
H -0.3575 0.2815 2.0619
H -2.4217 0.6680 3.4068
C 0.8354 -0.4595 -0.0708
H 0.2085 -2.5005 -0.3486
C -0.5338 -1.0148 -4.1568
H 0.0084 -1.5925 -4.8903
H -1.4824 -0.5887 -4.4550
C 2.9990 -0.2947 0.9564
C -1.2514 1.0333 0.1970
C 1.8765 0.3257 0.4242
C -0.0526 -0.8293 -2.9196
C -0.7621 -0.0460 -1.9299
C -1.0808 0.9778 1.6695
C -1.2726 2.2822 2.4203
C 0.9880 -1.8423 0.0095
C -0.3793 0.1551 -0.6518
C -2.3229 1.2365 2.4956
H -1.6763 0.4453 -2.2444
H 3.8190 0.3002 1.3375
H -3.2253 1.4043 1.9283
H 1.8172 1.4052 0.3910
N 3.1506 -1.6199 1.0369
H 0.8993 -1.2637 -2.6422
H -0.6388 2.4459 3.2776
C 2.1491 -2.3661 0.5658
H -1.4797 3.1420 1.8014
H 2.2802 -3.4381 0.6393
O -2.0939 1.7530 -0.3096